**Electron affinities of radicals, computed (gas phase, 298.15 K, from a machine-learned potential, ±2 kJ/mol)**

radical: anion, electron affinity (kJ/mol)
[CH2]C(=O)OC=CCC(F)(F)F: [CH2-]C(=O)OC=CCC(F)(F)F, 232
CS[C](N)C(=O)NCOC(C)=O: CS[C-](N)C(=O)NCOC(C)=O, 142
CSC(N)C(=O)[N]COC(C)=O: CSC(N)C(=O)[N-]COC(C)=O, 324
[CH2]C(=O)OCNC(=O)C(N)SC: [CH2-]C(=O)OCNC(=O)C(N)SC, 217
[NH]C(O)Cc1ccc([N+](=O)[O-])cc1: [NH-]C(O)Cc1ccc([N+](=O)[O-])cc1, 199
NC([O])Cc1ccc([N+](=O)[O-])cc1: NC([O-])Cc1ccc([N+](=O)[O-])cc1, 268
[CH2]S(=O)(=O)c1cc(Cl)on1: [CH2-]S(=O)(=O)c1cc(Cl)on1, 275
[C]#CN1CCN(Br)CC1: [C-]#CN1CCN(Br)CC1, 219
[CH2]C(=O)NCOC(=O)CS(C)(=O)=O: [CH2-]C(=O)NCOC(=O)CS(C)(=O)=O, 188
CC(=O)[N]COC(=O)CS(C)(=O)=O: CC(=O)[N-]COC(=O)CS(C)(=O)=O, 342
CC(=O)NCOC(=O)[CH]S(C)(=O)=O: CC(=O)NCOC(=O)[CH-]S(C)(=O)=O, 334
[CH2]S(=O)(=O)CC(=O)OCNC(C)=O: [CH2-]S(=O)(=O)CC(=O)OCNC(C)=O, 263
[CH2]C(=O)c1ccnc(C=C)n1: C=Cc1nccc(C([CH2-])=O)n1, 227
[O]CN1CCOC(Cc2ccccc2)C1: [O-]CN1CCOC(Cc2ccccc2)C1, 217
O=C1OC(Cc2ccccc2)C[C]1C1CC1: O=C1OC(Cc2ccccc2)C[C-]1C1CC1, 156
COC(=O)[CH]C(C)(C)C(=O)OC: COC(=O)[CH-]C(C)(C)C(=O)OC, 180